Geometry (computed, isolated molecules, Å, at the energy minimum):

57
C18H34BrN3O
H 1.3441 2.7605 -1.0739
H -0.8776 -4.9310 0.9163
H -2.7292 2.1944 2.1956
C 0.3986 1.3508 0.3344
H 1.3199 0.7609 0.3815
H 0.3940 -0.9384 -3.6480
C 0.2727 2.1762 1.6335
C 0.5026 -1.7576 0.4286
C 0.7076 -1.8147 -1.0965
H -1.9765 -2.3869 0.6591
H -0.7304 -4.0652 -0.6058
H -0.8159 2.1945 3.4999
C 0.4296 2.1839 -0.9503
H -0.4011 2.8948 -0.9428
C 0.2317 1.1486 -2.0516
H -0.1025 1.5805 -2.9931
H -1.3526 -2.2951 -5.5320
H 2.1889 4.0402 0.8941
C -0.7744 0.3618 0.0684
N -0.6849 -0.9414 0.7346
H -1.2729 -3.2982 -3.3310
H 3.5473 3.3659 1.8087
N -0.4337 -1.4180 -3.3105
H -2.9119 0.3893 0.2321
C 1.4975 3.4053 3.4979
C -2.0718 1.0239 0.5184
H -1.3841 -1.8962 -1.5565
O -2.1188 -3.3427 0.7514
H 0.9376 -2.8376 -1.3952
H -0.2854 0.6199 2.9943
C 1.6330 2.5057 2.2791
C -0.4314 -2.7919 -3.8064
C -0.8629 -3.9345 0.4756
C 0.3048 -3.1430 1.0472
H 1.5733 -1.2106 -1.3781
H -0.7333 -0.8198 1.7383
C -0.5175 -1.3027 -1.8583
C -2.1041 1.3174 2.0233
H 0.1625 -3.0378 2.1266
H 0.2451 -2.5409 -5.7086
H -1.7809 0.4051 -1.8559
H 2.4819 3.6750 3.8751
H 1.1889 0.6558 -2.2422
H 1.3994 -1.3224 0.8850
H 0.4745 -3.3478 -3.5414
H -2.5845 0.4956 2.5557
H -0.1277 3.1626 1.3565
C -0.7123 1.5541 2.6260
N -0.5828 -2.8836 -5.2404
C 2.6178 3.1203 1.2988
H 0.9446 2.9317 4.3031
H -2.1777 1.9561 -0.0406
H 1.2253 -3.7141 0.8998
Br 2.4817 0.8198 2.9169
H 0.9768 4.3202 3.2043
H 2.8465 2.4495 0.4756
C -0.7890 0.1518 -1.4766

Structure: CC(C)(Br)[C@@H]1CCC[C@@]23N[C@@H](CCO)C[C@H](NCN)[C@@H]2CC[C@@H]13